Conformers (calculated, gas phase, atoms numbered as in the SMILES, hydrogens last, ±0.1 kcal/mol)

**C=CC(=C)/C=C\[S@](C)=O**

{"conformer": "1", "shape": "C1-C2-C3-C4 -173°; C2-C3-C5-C6 -134°; C5-C6-S7-C8 -116°", "relative_energy_kcal_per_mol": 0.00}
{"conformer": "2", "shape": "C1-C2-C3-C4 174°; C2-C3-C5-C6 122°; C5-C6-S7-C8 -74°", "relative_energy_kcal_per_mol": 0.57}
{"conformer": "3", "shape": "C1-C2-C3-C4 -45°; C2-C3-C5-C6 -14°; C5-C6-S7-C8 -85°", "relative_energy_kcal_per_mol": 1.59}

19
C=CC(=C)/C=C\[S@](C)=O conformer 1, 0.00 kcal/mol
C -2.4404 -1.6187 -1.4831
C -1.8878 -0.4199 -1.6961
C -0.6266 0.0360 -1.1076
C -0.2223 1.3073 -1.2669
C 0.1850 -0.9435 -0.3677
C 0.7500 -0.7537 0.8291
S 0.4800 0.6536 1.8800
C 2.1787 1.2514 1.8208
O 0.3005 0.0942 3.2404
H -1.9825 -2.3503 -0.8321
H -3.3763 -1.8876 -1.9490
H -2.3923 0.2936 -2.3367
H -0.8334 2.0180 -1.8061
H 0.7262 1.6522 -0.8842
H 0.3187 -1.9114 -0.8391
H 1.3224 -1.5309 1.3242
H 2.4334 1.5607 0.8089
H 2.2332 2.0964 2.5030
H 2.8336 0.4523 2.1623

19
C=CC(=C)/C=C\[S@](C)=O conformer 2, 0.57 kcal/mol
C -0.2885 -1.0446 2.3682
C -0.1515 0.2496 2.0565
C 0.5666 0.7493 0.8833
C 0.5539 2.0560 0.5765
C 1.3222 -0.2256 0.0664
C 1.1328 -0.4551 -1.2336
S -0.0691 0.3589 -2.2823
C -1.5008 -0.5182 -1.6288
O 0.1774 -0.1726 -3.6431
H -0.8368 -1.3493 3.2467
H 0.1397 -1.8236 1.7525
H -0.6036 1.0040 2.6898
H 1.0889 2.4395 -0.2794
H 0.0058 2.7593 1.1888
H 2.0674 -0.8187 0.5860
H 1.7192 -1.1704 -1.7988
H -1.3413 -1.5847 -1.7710
H -1.6217 -0.2732 -0.5751
H -2.3606 -0.1807 -2.2025

19
C=CC(=C)/C=C\[S@](C)=O conformer 3, 1.59 kcal/mol
C 1.7762 -1.5904 0.5421
C 0.6327 -1.0399 0.9568
C 0.4860 0.3913 1.2837
C 1.4068 1.0223 2.0337
C -0.6811 1.1463 0.8214
C -1.5949 0.8200 -0.1037
S -1.7504 -0.6682 -1.0776
C -0.6051 -0.1561 -2.3702
O -3.1104 -0.6009 -1.6604
H 2.6609 -0.9889 0.3805
H 1.8466 -2.6508 0.3497
H -0.2468 -1.6610 1.0722
H 2.2657 0.4949 2.4216
H 1.3029 2.0710 2.2753
H -0.7931 2.1253 1.2749
H -2.4098 1.4941 -0.3452
H 0.3928 -0.0736 -1.9442
H -0.6337 -0.9295 -3.1345
H -0.9452 0.7942 -2.7759

**CO[C@@H]1C=C[C@H](F)C=C1**

{"conformer": "1", "shape": "C1-O2-C3-C4 64°", "relative_energy_kcal_per_mol": 0.00}
{"conformer": "2", "shape": "C1-O2-C3-C4 -157°", "relative_energy_kcal_per_mol": 1.22}

18
CO[C@@H]1C=C[C@H](F)C=C1 conformer 1, 0.00 kcal/mol
C -0.6361 -1.5575 1.6338
O 0.7304 -1.5402 1.2605
C 1.0360 -0.5704 0.2649
C 0.7916 0.8239 0.7610
C 0.1552 1.7552 0.0536
C -0.3737 1.5045 -1.3186
F -1.7084 1.9324 -1.3683
C -0.3179 0.0718 -1.7308
C 0.3196 -0.8569 -1.0213
H -0.7374 -2.3340 2.3857
H -1.2819 -1.7902 0.7844
H -0.9499 -0.6010 2.0570
H 2.1096 -0.7020 0.1051
H 1.1729 1.0471 1.7495
H 0.0062 2.7521 0.4467
H 0.1530 2.1276 -2.0465
H -0.8178 -0.1772 -2.6575
H 0.3489 -1.8853 -1.3592

18
CO[C@@H]1C=C[C@H](F)C=C1 conformer 2, 1.22 kcal/mol
C 0.6796 -2.7417 -0.4830
O 0.8165 -1.6236 0.3657
C 0.4818 -0.3996 -0.2744
C 1.1823 0.6963 0.4642
C 0.6040 1.8549 0.7692
C -0.8081 2.1676 0.4043
F -1.4401 2.7487 1.5100
C -1.5854 0.9638 -0.0115
C -1.0038 -0.1921 -0.3233
H -0.3526 -2.8867 -0.8118
H 0.9901 -3.6122 0.0863
H 1.3176 -2.6410 -1.3661
H 0.8727 -0.4350 -1.3030
H 2.2089 0.4955 0.7382
H 1.1450 2.6298 1.2951
H -0.8405 2.9307 -0.3785
H -2.6598 1.0805 -0.0533
H -1.6082 -1.0360 -0.6281

**CO[C@@H]1C=C[C@@H](F)C=C1**

{"conformer": "1", "shape": "C1-O2-C3-C4 64°", "relative_energy_kcal_per_mol": 0.00}
{"conformer": "2", "shape": "C1-O2-C3-C4 -161°", "relative_energy_kcal_per_mol": 1.01}

18
CO[C@@H]1C=C[C@@H](F)C=C1 conformer 1, 0.00 kcal/mol
C -1.7313 -1.5031 0.2991
O -1.7693 -0.3353 1.0973
C -0.6789 0.5538 0.8679
C -0.6849 1.0992 -0.5273
C 0.3669 1.0496 -1.3435
C 1.6559 0.4041 -0.9642
F 2.6908 1.3391 -1.1222
C 1.6870 -0.1123 0.4338
C 0.6332 -0.0611 1.2473
H -2.6039 -2.0879 0.5728
H -1.7768 -1.2643 -0.7658
H -0.8297 -2.0906 0.4874
H -0.8808 1.3782 1.5568
H -1.6092 1.5606 -0.8522
H 0.3219 1.4818 -2.3346
H 1.8918 -0.4011 -1.6653
H 2.6233 -0.5436 0.7634
H 0.6941 -0.4671 2.2494

18
CO[C@@H]1C=C[C@@H](F)C=C1 conformer 2, 1.01 kcal/mol
C -1.3107 0.8033 -2.3784
O -0.1662 0.9043 -1.5590
C -0.4191 0.5676 -0.1988
C 0.6895 1.1552 0.6108
C 1.4435 0.4501 1.4510
C 1.2912 -1.0199 1.6358
F 1.0637 -1.2867 2.9956
C 0.1827 -1.6173 0.8399
C -0.5745 -0.9091 0.0036
H -1.0301 1.1779 -3.3585
H -1.6535 -0.2289 -2.4824
H -2.1309 1.4100 -1.9823
H -1.3589 1.0563 0.1012
H 0.8561 2.2161 0.4787
H 2.2225 0.9287 2.0293
H 2.2319 -1.5241 1.4006
H 0.0203 -2.6793 0.9682
H -1.3576 -1.4044 -0.5556

**C#CC/C=C/OCC(=C)B(O)O**

{"conformer": "1", "shape": "C2-C3-C4-C5 -120°; C4-C5-O6-C7 0°; C5-O6-C7-C8 -179°; O6-C7-C8-C9 -134°; C7-C8-B10-O11 163°", "relative_energy_kcal_per_mol": 0.00}
{"conformer": "2", "shape": "C2-C3-C4-C5 120°; C4-C5-O6-C7 3°; C5-O6-C7-C8 -78°; O6-C7-C8-C9 140°; C7-C8-B10-O11 -169°", "relative_energy_kcal_per_mol": 0.30}
{"conformer": "3", "shape": "C2-C3-C4-C5 -123°; C4-C5-O6-C7 1°; C5-O6-C7-C8 -77°; O6-C7-C8-C9 140°; C7-C8-B10-O11 11°", "relative_energy_kcal_per_mol": 0.45}

**CCO[C@H]1C[C@@H](CCCCOc2cc(NC)nn2C(C)=O)OCO1**

{"conformer": "1", "shape": "C1-C2-O3-C4 180°; C2-O3-C4-C5 90°; C5-C6-C7-C8 -60°; C6-C7-C8-C9 -170°; C7-C8-C9-C10 64°; O3 on C4 equatorial; C7 on C6 equatorial", "relative_energy_kcal_per_mol": 0.00}
{"conformer": "2", "shape": "C1-C2-O3-C4 175°; C2-O3-C4-C5 79°; C5-C6-C7-C8 175°; C6-C7-C8-C9 56°; C7-C8-C9-C10 55°; O3 on C4 equatorial; C7 on C6 equatorial", "relative_energy_kcal_per_mol": 0.04}
{"conformer": "3", "shape": "C1-C2-O3-C4 -178°; C2-O3-C4-C5 172°; C5-C6-C7-C8 175°; C6-C7-C8-C9 59°; C7-C8-C9-C10 174°", "relative_energy_kcal_per_mol": 1.06}
{"conformer": "4", "shape": "C1-C2-O3-C4 -83°; C2-O3-C4-C5 171°; C5-C6-C7-C8 -64°; C6-C7-C8-C9 -56°; C7-C8-C9-C10 -54°", "relative_energy_kcal_per_mol": 1.99}
{"conformer": "5", "shape": "C1-C2-O3-C4 98°; C2-O3-C4-C5 173°; C5-C6-C7-C8 -171°; C6-C7-C8-C9 -67°; C7-C8-C9-C10 -51°", "relative_energy_kcal_per_mol": 2.35}

**C=CCC(=O)[C@H](O)c1ccco1**

{"conformer": "1", "shape": "C1-C2-C3-C4 124°; C2-C3-C4-O5 77°; C3-C4-C6-O7 178°; C4-C6-O7-H19 3°; C4-C6-C8-C9 94°; hydrogen bond O7-H···O5 1.97 Å", "relative_energy_kcal_per_mol": 0.00}
{"conformer": "2", "shape": "C1-C2-C3-C4 -111°; C2-C3-C4-O5 -94°; C3-C4-C6-O7 -173°; C4-C6-O7-H19 -3°; C4-C6-C8-C9 95°; hydrogen bond O7-H···O5 1.96 Å", "relative_energy_kcal_per_mol": 0.32}
{"conformer": "3", "shape": "C1-C2-C3-C4 -128°; C2-C3-C4-O5 -17°; C3-C4-C6-O7 175°; C4-C6-O7-H19 5°; C4-C6-C8-C9 95°; hydrogen bond O7-H···O5 1.96 Å", "relative_energy_kcal_per_mol": 0.34}
{"conformer": "4", "shape": "C1-C2-C3-C4 -114°; C2-C3-C4-O5 -84°; C3-C4-C6-O7 -173°; C4-C6-O7-H19 -1°; C4-C6-C8-C9 94°; hydrogen bond O7-H···O5 1.96 Å", "relative_energy_kcal_per_mol": 0.38}
{"conformer": "5", "shape": "C1-C2-C3-C4 128°; C2-C3-C4-O5 36°; C3-C4-C6-O7 -174°; C4-C6-O7-H19 -3°; C4-C6-C8-C9 92°; hydrogen bond O7-H···O5 1.96 Å", "relative_energy_kcal_per_mol": 0.65}